# Calculated enthalpies of homolysis (isolated molecules, 298.15 K, ±3 kJ/mol)

## COC(=O)c1ccc(NS(=O)(=O)c2ncc[nH]2)cn1

bond: radicals formed | enthalpy of homolysis (kJ/mol)
- C-O: methyl radical ([CH3]) + [O]C(=O)c1ccc(NS(=O)(=O)c2ncc[nH]2)cn1 | 368
- C-O: methoxy radical (C[O]) + O=[C]c1ccc(NS(=O)(=O)c2ncc[nH]2)cn1 | 420
- C-C: CO[C]=O + O=S(=O)(Nc1cc[c]nc1)c1ncc[nH]1 | 421
- C-N: COC(=O)c1cc[c]cn1 + [NH]S(=O)(=O)c1ncc[nH]1 | 446
- N-S: COC(=O)c1ccc([NH])cn1 + O=[S](=O)c1ncc[nH]1 | 268
- C-S: COC(=O)c1ccc(N[S](=O)=O)cn1 + [c]1ncc[nH]1 | 373
- C-H: [CH2]OC(=O)c1ccc(NS(=O)(=O)c2ncc[nH]2)cn1 + hydrogen atom ([H]) | 415
- C-H: COC(=O)c1[c]cc(NS(=O)(=O)c2ncc[nH]2)cn1 + hydrogen atom ([H]) | 481
- C-H: COC(=O)c1c[c]c(NS(=O)(=O)c2ncc[nH]2)cn1 + hydrogen atom ([H]) | 477
- N-H: COC(=O)c1ccc([N]S(=O)(=O)c2ncc[nH]2)cn1 + hydrogen atom ([H]) | 397
- C-H: COC(=O)c1ccc(NS(=O)(=O)c2n[c]c[nH]2)cn1 + hydrogen atom ([H]) | 495
- C-H: COC(=O)c1ccc(NS(=O)(=O)c2nc[c][nH]2)cn1 + hydrogen atom ([H]) | 507
- N-H: COC(=O)c1ccc(NS(=O)(=O)C2=NC=C[N]2)cn1 + hydrogen atom ([H]) | 426
- C-H: COC(=O)c1ccc(NS(=O)(=O)c2ncc[nH]2)[c]n1 + hydrogen atom ([H]) | 450

## CP(C)COc1nnc(OCOC(F)(F)F)[nH]1

- C-P: methyl radical ([CH3]) + C[P]COc1nnc(OCOC(F)(F)F)[nH]1 | 317
- C-P: C[P]C + [CH2]Oc1nnc(OCOC(F)(F)F)[nH]1 | 300
- C-O: [CH2]P(C)C + [O]c1nnc(OCOC(F)(F)F)[nH]1 | 221
- C-O: CP(C)C[O] + FC(F)(F)OCOc1nn[c][nH]1 | 431
- C-O: CP(C)COc1nn[c][nH]1 + [O]COC(F)(F)F | 447
- C-O: CP(C)COc1nnc([O])[nH]1 + [CH2]OC(F)(F)F | 245
- C-O: [CH2]Oc1nnc(OCP(C)C)[nH]1 + [O]C(F)(F)F | 415
- C-O: CP(C)COc1nnc(OC[O])[nH]1 + F[C](F)F | 418
- C-F: CP(C)COc1nnc(OCO[C](F)F)[nH]1 + fluorine atom ([F]) | 535
- C-H: [CH2]P(C)COc1nnc(OCOC(F)(F)F)[nH]1 + hydrogen atom ([H]) | 411
- C-H: CP(C)[CH]Oc1nnc(OCOC(F)(F)F)[nH]1 + hydrogen atom ([H]) | 400
- C-H: CP(C)COc1nnc(O[CH]OC(F)(F)F)[nH]1 + hydrogen atom ([H]) | 425
- N-H: CP(C)COC1=NN=C(OCOC(F)(F)F)[N]1 + hydrogen atom ([H]) | 365

## C=C(CC)c1c(C(N)=O)cc(Cl)c(CC(=O)c2ccccc2)c1O

- C-C: C=[C]c1c(C(N)=O)cc(Cl)c(CC(=O)c2ccccc2)c1O + ethyl radical ([CH2]C) | 378
- C-C: [CH2]C(=C)c1c(C(N)=O)cc(Cl)c(CC(=O)c2ccccc2)c1O + methyl radical ([CH3]) | 323
- C-C: C=[C]CC + NC(=O)c1[c]c(O)c(CC(=O)c2ccccc2)c(Cl)c1 | 466
- C-C: C=C(CC)c1[c]cc(Cl)c(CC(=O)c2ccccc2)c1O + N[C]=O | 417
- C-N: C=C(CC)c1c([C]=O)cc(Cl)c(CC(=O)c2ccccc2)c1O + amino radical ([NH2]) | 411
- C-Cl: C=C(CC)c1c(C(N)=O)c[c]c(CC(=O)c2ccccc2)c1O + chlorine atom ([Cl]) | 402
- C-C: C=C(CC)c1c(O)[c]c(Cl)cc1C(N)=O + [CH2]C(=O)c1ccccc1 | 432
- C-C: [CH2]c1c(Cl)cc(C(N)=O)c(C(=C)CC)c1O + O=[C]c1ccccc1 | 304
- C-C: C=C(CC)c1c(C(N)=O)cc(Cl)c(C[C]=O)c1O + phenyl radical ([c]1ccccc1) | 415
- C-O: C=C(CC)c1[c]c(CC(=O)c2ccccc2)c(Cl)cc1C(N)=O + hydroxyl radical ([OH]) | 473
- C-H: [CH]=C(CC)c1c(C(N)=O)cc(Cl)c(CC(=O)c2ccccc2)c1O + hydrogen atom ([H]) | 467
- C-H: C=C([CH]C)c1c(C(N)=O)cc(Cl)c(CC(=O)c2ccccc2)c1O + hydrogen atom ([H]) | 361
- C-H: [CH2]CC(=C)c1c(C(N)=O)cc(Cl)c(CC(=O)c2ccccc2)c1O + hydrogen atom ([H]) | 427
- N-H: C=C(CC)c1c(C([NH])=O)cc(Cl)c(CC(=O)c2ccccc2)c1O + hydrogen atom ([H]) | 467
- C-H: C=C(CC)c1c(C(N)=O)[c]c(Cl)c(CC(=O)c2ccccc2)c1O + hydrogen atom ([H]) | 477
- C-H: C=C(CC)c1c(C(N)=O)cc(Cl)c([CH]C(=O)c2ccccc2)c1O + hydrogen atom ([H]) | 342
- C-H: C=C(CC)c1c(C(N)=O)cc(Cl)c(CC(=O)c2[c]cccc2)c1O + hydrogen atom ([H]) | 470
- C-H: C=C(CC)c1c(C(N)=O)cc(Cl)c(CC(=O)c2c[c]ccc2)c1O + hydrogen atom ([H]) | 472
- C-H: C=C(CC)c1c(C(N)=O)cc(Cl)c(CC(=O)c2cc[c]cc2)c1O + hydrogen atom ([H]) | 472
- O-H: C=C(CC)c1c(C(N)=O)cc(Cl)c(CC(=O)c2ccccc2)c1[O] + hydrogen atom ([H]) | 378

## NC(=O)CF

- C-N: amino radical ([NH2]) + O=[C]CF | 427
- C-C: N[C]=O + [CH2]F | 371
- C-F: [CH2]C(N)=O + fluorine atom ([F]) | 455
- N-H: [NH]C(=O)CF + hydrogen atom ([H]) | 487
- C-H: NC(=O)[CH]F + hydrogen atom ([H]) | 399

## COC(=O)c1c(S)cccc1C(C)(C)C

- C-O: methyl radical ([CH3]) + CC(C)(C)c1cccc(S)c1C([O])=O | 361
- C-O: methoxy radical (C[O]) + CC(C)(C)c1cccc(S)c1[C]=O | 401
- C-C: CO[C]=O + CC(C)(C)c1[c]c(S)ccc1 | 411
- C-S: COC(=O)c1[c]cccc1C(C)(C)C + sulfanyl radical ([SH]) | 364
- C-C: COC(=O)c1[c]cccc1S + tert-butyl radical (C[C](C)C) | 381
- C-C: COC(=O)c1c(S)cccc1[C](C)C + methyl radical ([CH3]) | 308
- C-H: [CH2]OC(=O)c1c(S)cccc1C(C)(C)C + hydrogen atom ([H]) | 417
- S-H: COC(=O)c1c([S])cccc1C(C)(C)C + hydrogen atom ([H]) | 336
- C-H: COC(=O)c1c(S)[c]ccc1C(C)(C)C + hydrogen atom ([H]) | 476
- C-H: COC(=O)c1c(S)c[c]cc1C(C)(C)C + hydrogen atom ([H]) | 471
- C-H: COC(=O)c1c(C(C)(C)C)[c]ccc1S + hydrogen atom ([H]) | 462
- C-H: [CH2]C(C)(C)c1cccc(S)c1C(=O)OC + hydrogen atom ([H]) | 417

## OC(c1ccccc1)C1CC1

- C-O: hydroxyl radical ([OH]) + [CH](c1ccccc1)C1CC1 | 343
- C-C: O[CH]C1CC1 + phenyl radical ([c]1ccccc1) | 410
- C-C: O[CH]c1ccccc1 + [CH]1CC1 | 353
- O-H: [O]C(c1ccccc1)C1CC1 + hydrogen atom ([H]) | 447
- C-H: O[C](c1ccccc1)C1CC1 + hydrogen atom ([H]) | 350
- C-H: OC(c1[c]cccc1)C1CC1 + hydrogen atom ([H]) | 472
- C-H: OC(c1c[c]ccc1)C1CC1 + hydrogen atom ([H]) | 470
- C-H: OC(c1cc[c]cc1)C1CC1 + hydrogen atom ([H]) | 472
- C-H: OC([C]1CC1)c1ccccc1 + hydrogen atom ([H]) | 449
- C-H: OC(c1ccccc1)C1[CH]C1 + hydrogen atom ([H]) | 455